Calculated positions (Å), relaxed molecules. Atoms in the order of the SMILES, hydrogens last

## C=C(C)C/C(=N/CC)OC

{"atoms": ["C", "C", "C", "C", "C", "N", "C", "C", "O", "C", "H", "H", "H", "H", "H", "H", "H", "H", "H", "H", "H", "H", "H", "H", "H"],
 "positions": [[-1.126, -3.075, 0.141], [-0.613, -1.963, -0.389], [0.644, -1.967, -1.207], [-1.302, -0.628, -0.23], [-0.362, 0.472, 0.183], [0.021, 1.335, -0.663], [0.973, 2.344, -0.213], [1.257, 3.318, -1.339], [0.138, 0.484, 1.451], [-0.504, -0.296, 2.455], [-0.655, -4.037, -0.01], [-2.034, -3.051, 0.728], [1.018, -2.979, -1.342], [1.42, -1.368, -0.726], [0.467, -1.517, -2.185], [-1.699, -0.314, -1.195], [-2.136, -0.722, 0.465], [1.897, 1.86, 0.115], [0.577, 2.869, 0.66], [1.97, 4.08, -1.023], [0.339, 3.81, -1.657], [1.669, 2.793, -2.199], [0.067, -0.129, 3.362], [-1.529, 0.039, 2.613], [-0.495, -1.356, 2.207]]}

Double bonds: C1=C2, C5=N6

Angles: C1–C2–C3 122°, C1–C2–C4 121°, C3–C2–C4 116°, C2–C4–C5 113°, C4–C5–N6 120°, C4–C5–O9 119°, N6–C5–O9 120°, C5–N6–C7 118°, N6–C7–C8 110°, C5–O9–C10 119°

## C=C(C)/C=C/C=C\C=C/CO

{"atoms": ["C", "C", "C", "C", "C", "C", "C", "C", "C", "C", "O", "H", "H", "H", "H", "H", "H", "H", "H", "H", "H", "H", "H", "H", "H"],
 "positions": [[0.725, -3.58, 2.907], [0.114, -2.612, 2.206], [-1.347, -2.322, 2.38], [0.878, -1.82, 1.253], [0.378, -0.823, 0.494], [1.198, -0.072, -0.429], [0.796, 0.944, -1.226], [-0.55, 1.479, -1.291], [-0.965, 2.486, -2.08], [-0.128, 3.278, -3.032], [-0.127, 4.662, -2.691], [0.184, -4.184, 3.622], [1.779, -3.783, 2.775], [-1.505, -1.294, 2.708], [-1.785, -2.988, 3.12], [-1.886, -2.45, 1.44], [1.932, -2.063, 1.161], [-0.67, -0.572, 0.578], [2.241, -0.365, -0.477], [1.545, 1.398, -1.86], [-1.289, 1.027, -0.642], [-2.001, 2.798, -2.016], [-0.556, 3.232, -4.033], [0.891, 2.895, -3.091], [0.152, 4.731, -1.776]]}

Double bonds: C1=C2, C4=C5, C6=C7, C8=C9

Angles: C1–C2–C3 121°, C1–C2–C4 120°, C3–C2–C4 119°, C2–C4–C5 125°, C4–C5–C6 122°, C5–C6–C7 127°, C6–C7–C8 125°, C7–C8–C9 126°, C8–C9–C10 127°, C9–C10–O11 111°

## C#CCCNC(=O)CCCO

{"atoms": ["C", "C", "C", "C", "N", "C", "O", "C", "C", "C", "O", "H", "H", "H", "H", "H", "H", "H", "H", "H", "H", "H", "H", "H"],
 "positions": [[-0.645, 2.986, 0.86], [0.379, 2.416, 0.568], [1.627, 1.72, 0.257], [1.871, 0.52, 1.177], [0.856, -0.498, 1.046], [0.876, -1.358, -0.011], [1.81, -1.408, -0.794], [-0.359, -2.218, -0.153], [-1.255, -1.694, -1.279], [-1.556, -0.216, -1.147], [-2.096, 0.034, 0.148], [-1.525, 3.524, 1.115], [1.611, 1.37, -0.777], [2.456, 2.423, 0.348], [2.826, 0.071, 0.919], [1.903, 0.846, 2.216], [-0.037, -0.35, 1.486], [-0.917, -2.238, 0.781], [-0.031, -3.23, -0.384], [-0.768, -1.857, -2.241], [-2.188, -2.259, -1.279], [-2.263, 0.092, -1.92], [-0.638, 0.362, -1.286], [-1.932, 0.96, 0.35]]}

Double bond: C6=O7
Triple bond: C1#C2

Angles: C1–C2–C3 178°, C2–C3–C4 112°, C3–C4–N5 113°, C4–N5–C6 120°, N5–C6–O7 122°, N5–C6–C8 115°, O7–C6–C8 123°, C6–C8–C9 111°, C8–C9–C10 113°, C9–C10–O11 109°